## Geometry (computed, gas phase, Å, at the energy minimum)

### CCC[Si](C)(C)c1nnn(C(=O)Nc2cnc(Cl)nn2)n1, C10H15ClN8OSi

36
C10H15ClN8OSi
H -1.9912 1.8087 -2.3430
O 0.5419 -3.3013 2.1887
C -0.6335 -1.2497 6.6785
C -0.3260 0.9315 -3.4002
H 2.7829 2.0252 -3.5991
N -0.3607 -2.4468 6.1618
N 0.9912 -2.4080 -0.4085
H 0.6914 3.5821 -1.6446
C 0.9257 -0.3293 -0.9849
N -0.6513 -0.0859 6.0465
C 2.6950 1.2056 -2.8846
H -1.8072 0.0909 -2.0732
C -1.7493 0.8669 -2.8413
H -0.0986 0.0049 -3.9373
Cl -1.0040 -1.1952 8.3501
N 0.1923 -1.1150 2.8034
H 0.1467 -3.4022 4.4008
H 3.4717 1.3318 -2.1299
H 1.4613 2.7708 -0.2804
C -0.0810 -2.4595 4.8720
C -2.7854 0.5844 -3.9202
H -3.7930 0.5507 -3.5077
Si 1.0024 1.1829 -2.1152
H 0.1674 -0.1742 2.4327
H -0.2553 1.7356 -4.1405
C 0.6901 2.6708 -1.0446
C -0.0879 -1.2493 4.1581
N 1.1318 -1.6179 -1.4255
H -2.7615 1.3563 -4.6896
N 0.7056 -1.6190 0.6256
C 0.4758 -2.1299 1.9482
H -0.2735 2.6009 -0.5398
N -0.3680 -0.0962 4.7496
H 2.8863 0.2722 -3.4144
N 0.6539 -0.3205 0.3118
H -2.5860 -0.3724 -4.4030

Rotational constants (GHz): 0.555, 0.089, 0.086

### C[C@@H](CCl)OC(=O)COC(F)(F)F, C6H8ClF3O3

21
C6H8ClF3O3
Cl -3.4763 -0.4284 -0.2442
H 0.4172 -1.7391 -1.6526
O -0.4772 0.3606 -0.3360
H -0.9529 2.9121 -0.2065
C 0.3966 -0.5525 0.1096
C 1.1248 -1.1447 -1.0802
F 3.3590 -0.3657 0.2124
H 1.4977 -0.3480 -1.7213
C -2.4087 0.0458 1.1025
O 0.5559 -0.8654 1.2554
C -1.7976 2.2813 0.0592
H -3.0280 0.5351 1.8496
H -0.6875 1.1758 1.5417
H -2.3886 2.0861 -0.8321
F 3.8566 -1.0711 -1.7469
F 4.1947 -2.3399 -0.0397
H -1.9917 -0.8652 1.5177
H -2.4166 2.8132 0.7803
O 2.1594 -2.0232 -0.6730
C 3.3703 -1.4556 -0.5589
C -1.3070 0.9889 0.6631

Rotational constants (GHz): 1.703, 0.273, 0.265

### CC(=O)c1nccc(N(C)C)n1, C8H11N3O

23
C8H11N3O
H 2.1100 -1.2074 -2.5762
H -0.6019 1.5042 -2.8954
H -1.0320 0.9454 3.9902
O -2.8675 0.6574 1.5097
H 2.4560 -0.8385 1.9898
H -1.5293 -0.7241 3.9243
C -1.8635 0.3554 2.1109
N 0.4066 -0.1195 -2.0035
H 2.5762 -0.7384 -0.4713
H 2.3262 0.5530 -2.5909
H -2.7772 0.5531 4.0117
C -0.5851 0.0291 1.3591
H -1.6184 0.3488 -2.0232
C 1.6173 -0.2580 -2.7820
C 1.6510 -0.5221 0.0372
N -0.6477 0.1146 0.0358
C 0.4663 -0.1709 -0.6506
H -0.9248 -0.0926 -3.5985
N 0.4657 -0.3033 2.1057
C 1.5814 -0.5740 1.4091
C -1.8063 0.2811 3.6110
H 1.3509 -0.2393 -3.8346
C -0.7539 0.4458 -2.6685

Rotational constants (GHz): 1.847, 0.626, 0.472

### C=CCCSCC(C)C, C8H16S

25
C8H16S
C 3.6167 0.0077 -0.9487
H -2.5122 0.2707 -1.3044
S -1.0886 -1.9114 -0.1240
H 3.3878 0.7949 -0.2418
H -2.1334 -0.7693 1.6164
H 1.5560 -0.5436 0.5590
H 4.4726 0.1509 -1.5920
H -0.5574 1.8176 2.2186
C -2.5675 0.9748 -0.4765
H 0.5263 -2.2527 -1.7651
H 0.2440 -0.5314 -1.5793
H -0.3939 -0.5725 1.7419
H 1.7796 -2.2813 0.3921
H -2.3186 1.7130 2.1754
H -1.4818 2.8942 1.1688
C 2.8728 -1.0954 -1.0128
H -3.4823 0.7626 0.0814
C 0.4077 -1.4575 -1.0275
C -1.4286 1.8809 1.5659
H -2.6476 1.9836 -0.8811
H -0.4551 1.0615 -0.1471
C 1.6640 -1.3506 -0.1675
C -1.3571 0.8569 0.4379
H 3.1283 -1.8653 -1.7340
C -1.2315 -0.5383 1.0442

Rotational constants (GHz): 1.757, 0.724, 0.588